## Calculated bond strengths (gas phase, 298.15 K, some bonds left out, from a machine-learned potential, ±0.02 eV)

### CSc1cncc(C)c1

bond: radicals formed; bond dissociation enthalpy (eV)
C-H: CSc1[c]c(C)cnc1 + hydrogen atom ([H]); 4.832
C-H: CSc1cn[c]c(C)c1 + hydrogen atom ([H]); 4.650
C-H: CSc1[c]ncc(C)c1 + hydrogen atom ([H]); 4.609
C-C: CSc1c[c]cnc1 + methyl radical ([CH3]); 4.501
C-H: [CH2]Sc1cncc(C)c1 + hydrogen atom ([H]); 4.086
C-H: [CH2]c1cncc(SC)c1 + hydrogen atom ([H]); 3.908
C-S: C[S] + Cc1c[c]cnc1; 3.736
C-S: methyl radical ([CH3]) + Cc1cncc([S])c1; 2.920

### CC(=O)N1CCC(Cc2ccccc2)CC1

C-H: CC(=O)N1CCC(Cc2cc[c]cc2)CC1 + hydrogen atom ([H]); 4.897
C-H: CC(=O)N1CCC(Cc2c[c]ccc2)CC1 + hydrogen atom ([H]); 4.878
C-H: CC(=O)N1CCC(Cc2[c]cccc2)CC1 + hydrogen atom ([H]); 4.873
C-C: [CH2]C1CCN(C(C)=O)CC1 + phenyl radical ([c]1ccccc1); 4.494
C-H: CC(=O)N1C[CH]C(Cc2ccccc2)CC1 + hydrogen atom ([H]); 4.372
C-H: [CH2]C(=O)N1CCC(Cc2ccccc2)CC1 + hydrogen atom ([H]); 4.301
C-H: CC(=O)N1CC[C](Cc2ccccc2)CC1 + hydrogen atom ([H]); 4.239
C-H: CC(=O)N1[CH]CC(Cc2ccccc2)CC1 + hydrogen atom ([H]); 4.055
C-N: acetyl radical (C[C]=O) + c1ccc(CC2CC[N]CC2)cc1; 3.973
C-H: CC(=O)N1CCC([CH]c2ccccc2)CC1 + hydrogen atom ([H]); 3.853
C-C: methyl radical ([CH3]) + O=[C]N1CCC(Cc2ccccc2)CC1; 3.719
C-C: CC(=O)N1CC[CH]CC1 + benzyl radical ([CH2]c1ccccc1); 3.367

### CC(C)CC=CCS

C-H: CC(C)CC=[C]CS + hydrogen atom ([H]); 4.784
C-H: CC(C)C[C]=CCS + hydrogen atom ([H]); 4.699
C-C: [CH2]C(C)C + [CH]=CCS; 4.417
C-H: [CH2]C(C)CC=CCS + hydrogen atom ([H]); 4.415
C-H: C[C](C)CC=CCS + hydrogen atom ([H]); 4.218
C-C: [CH]=CCC(C)C + [CH2]S; 4.141
C-C: methyl radical ([CH3]) + C[CH]CC=CCS; 3.854
S-H: CC(C)CC=CC[S] + hydrogen atom ([H]); 3.798
C-H: CC(C)[CH]C=CCS + hydrogen atom ([H]); 3.753
C-H: CC(C)CC=C[CH]S + hydrogen atom ([H]); 3.605
C-C: isopropyl radical (C[CH]C) + [CH2]C=CCS; 3.180
C-S: [CH2]C=CCC(C)C + sulfanyl radical ([SH]); 2.629

### O=C(O)C(=O)CF

C-O: O=[C]C(=O)CF + hydroxyl radical ([OH]); 4.620
C-F: [CH2]C(=O)C(=O)O + fluorine atom ([F]); 4.334
C-H: O=C(O)C(=O)[CH]F + hydrogen atom ([H]); 3.843
C-C: O=[C]C(=O)O + [CH2]F; 3.666
C-C: O=[C]O + O=[C]CF; 3.460

### CSC=NN

C-H: CS[C]=NN + hydrogen atom ([H]); 4.361
C-H: [CH2]SC=NN + hydrogen atom ([H]); 4.109
N-H: CSC=N[NH] + hydrogen atom ([H]); 3.777
C-S: C[S] + [CH]=NN; 3.443
N-N: CSC=[N] + amino radical ([NH2]); 2.678
C-S: methyl radical ([CH3]) + NN=C[S]; 2.675

### N#CCC=[O+][O-]

C-C: [C]#N + [CH2]C=[O+][O-]; 3.588
C-H: N#C[CH]C=[O+][O-] + hydrogen atom ([H]); 2.822

### CSc1cccc(CCNC(C)=O)c1

C-H: CSc1cc[c]c(CCNC(C)=O)c1 + hydrogen atom ([H]); 4.904
C-H: CSc1[c]ccc(CCNC(C)=O)c1 + hydrogen atom ([H]); 4.897
C-H: CSc1[c]c(CCNC(C)=O)ccc1 + hydrogen atom ([H]); 4.882
C-H: CSc1c[c]cc(CCNC(C)=O)c1 + hydrogen atom ([H]); 4.874
N-H: CSc1cccc(CC[N]C(C)=O)c1 + hydrogen atom ([H]); 4.689
C-C: CSc1c[c]ccc1 + [CH2]CNC(C)=O; 4.560
C-H: [CH2]C(=O)NCCc1cccc(SC)c1 + hydrogen atom ([H]); 4.263
C-N: [CH2]Cc1cccc(SC)c1 + CC([NH])=O; 4.244
C-N: CSc1cccc(CC[NH])c1 + acetyl radical (C[C]=O); 4.236
C-H: [CH2]Sc1cccc(CCNC(C)=O)c1 + hydrogen atom ([H]); 4.097
C-H: CSc1cccc(C[CH]NC(C)=O)c1 + hydrogen atom ([H]); 4.066
C-H: CSc1cccc([CH]CNC(C)=O)c1 + hydrogen atom ([H]); 3.967
C-C: CSc1cccc(CCN[C]=O)c1 + methyl radical ([CH3]); 3.847
C-S: C[S] + CC(=O)NCCc1c[c]ccc1; 3.767
C-C: [CH2]c1cccc(SC)c1 + [CH2]NC(C)=O; 3.169
C-S: methyl radical ([CH3]) + CC(=O)NCCc1cccc([S])c1; 2.937

### Cc1cc(Br)c2cncnc2c1C(=O)O

C-H: Cc1[c]c(Br)c2cncnc2c1C(=O)O + hydrogen atom ([H]); 4.942
O-H: Cc1cc(Br)c2cncnc2c1C([O])=O + hydrogen atom ([H]); 4.835
C-H: Cc1cc(Br)c2cn[c]nc2c1C(=O)O + hydrogen atom ([H]); 4.776
C-O: Cc1cc(Br)c2cncnc2c1[C]=O + hydroxyl radical ([OH]); 4.775
C-C: Cc1[c]c2ncncc2c(Br)c1 + O=[C]O; 4.641
C-H: Cc1cc(Br)c2[c]ncnc2c1C(=O)O + hydrogen atom ([H]); 4.634
C-C: methyl radical ([CH3]) + O=C(O)c1[c]cc(Br)c2cncnc12; 4.532
C-H: [CH2]c1cc(Br)c2cncnc2c1C(=O)O + hydrogen atom ([H]); 3.901
C-Br: Cc1c[c]c2cncnc2c1C(=O)O + bromine atom ([Br]); 3.542